Calculated electron affinities of radicals (isolated molecules, 298.15 K, from a machine-learned potential, ±0.5 kcal/mol)

radical: anion, electron affinity (kcal/mol)
- [CH2]C(=O)CCC(O)C(O)C1CCC1: [CH2-]C(=O)CCC(O)C(O)C1CCC1, 61.4
- CC(=O)[CH]CC(O)C(O)C1CCC1: CC(=O)[CH-]CC(O)C(O)C1CCC1, 57.4
- CC(=O)CCC([O])C(O)C1CCC1: CC(=O)CCC([O-])C(O)C1CCC1, 65.7
- CC(=O)CCC(O)C([O])C1CCC1: CC(=O)CCC(O)C([O-])C1CCC1, 64.8
- [CH2]C(=O)NC(O)C(O)CC#N: [CH2-]C(=O)NC(O)C(O)CC#N, 55.0
- CC(=O)[N]C(O)C(O)CC#N: CC(=O)[N-]C(O)C(O)CC#N, 85.4
- CC(=O)NC([O])C(O)CC#N: CC(=O)NC([O-])C(O)CC#N, 79.0
- CC(=O)NC(O)C([O])CC#N: CC(=O)NC(O)C([O-])CC#N, 81.5
- CC(=O)NC(O)C(O)[CH]C#N: CC(=O)NC(O)C(O)[CH-]C#N, 52.1
- [CH2]C(=O)NC(O)C(O)CF: [CH2-]C(=O)NC(O)C(O)CF, 55.4
- CC(=O)NC([O])C(O)CF: CC(=O)NC([O-])C(O)CF, 73.8
- CC(=O)NC(O)C([O])CF: CC(=O)NC(O)C([O-])CF, 70.1
- [CH2]C(=O)OC(O)C(C)O: [CH2-]C(=O)OC(O)C(C)O, 54.2
- [CH2]C(=O)OCC(O)C(O)C#N: [CH2-]C(=O)OCC(O)C(O)C#N, 65.0
- CC(=O)OCC([O])C(O)C#N: CC(=O)OCC([O-])C(O)C#N, 79.5
- CC(=O)OCC(O)[C](O)C#N: CC(=O)OCC(O)[C-](O)C#N, 42.8
- CC(=O)OCC(O)C([O])C#N: CC(=O)OCC(O)C([O-])C#N, 78.4
- [CH2]C(=O)OCC(O)CO: [CH2-]C(=O)OCC(O)CO, 54.7
- CC(=O)OCC([O])CO: CC(=O)OCC([O-])CO, 64.0
- CC(=O)OCC(O)C[O]: CC(=O)OCC(O)C[O-], 60.4